Calculated bond strengths (isolated molecules, 298.15 K, from a machine-learned potential, ±0.02 eV)

**NCc1nccc(C(F)(F)F)n1**

{"bond": "C-N", "radicals_formed": "[NH2] + [CH2]c1nccc(C(F)(F)F)n1", "bond_dissociation_enthalpy_ev": 3.311}
{"bond": "C-C", "radicals_formed": "[CH2]N + FC(F)(F)c1ccn[c]n1", "bond_dissociation_enthalpy_ev": 4.171}
{"bond": "C-C", "radicals_formed": "NCc1n[c]ccn1 + F[C](F)F", "bond_dissociation_enthalpy_ev": 4.430}
{"bond": "C-F", "radicals_formed": "NCc1nccc([C](F)F)n1 + [F]", "bond_dissociation_enthalpy_ev": 5.111}
{"bond": "N-H", "radicals_formed": "[NH]Cc1nccc(C(F)(F)F)n1 + [H]", "bond_dissociation_enthalpy_ev": 4.358}
{"bond": "C-H", "radicals_formed": "N[CH]c1nccc(C(F)(F)F)n1 + [H]", "bond_dissociation_enthalpy_ev": 3.274}
{"bond": "C-H", "radicals_formed": "NCc1n[c]cc(C(F)(F)F)n1 + [H]", "bond_dissociation_enthalpy_ev": 4.634}
{"bond": "C-H", "radicals_formed": "NCc1nc[c]c(C(F)(F)F)n1 + [H]", "bond_dissociation_enthalpy_ev": 5.035}

**NCc1nccc(C(N)=O)n1**

{"bond": "C-N", "radicals_formed": "[NH2] + [CH2]c1nccc(C(N)=O)n1", "bond_dissociation_enthalpy_ev": 3.301}
{"bond": "C-C", "radicals_formed": "[CH2]N + NC(=O)c1ccn[c]n1", "bond_dissociation_enthalpy_ev": 4.130}
{"bond": "C-C", "radicals_formed": "NCc1n[c]ccn1 + N[C]=O", "bond_dissociation_enthalpy_ev": 4.252}
{"bond": "C-N", "radicals_formed": "NCc1nccc([C]=O)n1 + [NH2]", "bond_dissociation_enthalpy_ev": 4.592}
{"bond": "N-H", "radicals_formed": "[NH]Cc1nccc(C(N)=O)n1 + [H]", "bond_dissociation_enthalpy_ev": 4.344}
{"bond": "C-H", "radicals_formed": "N[CH]c1nccc(C(N)=O)n1 + [H]", "bond_dissociation_enthalpy_ev": 3.279}
{"bond": "C-H", "radicals_formed": "NCc1n[c]cc(C(N)=O)n1 + [H]", "bond_dissociation_enthalpy_ev": 4.645}
{"bond": "C-H", "radicals_formed": "NCc1nc[c]c(C(N)=O)n1 + [H]", "bond_dissociation_enthalpy_ev": 5.079}
{"bond": "N-H", "radicals_formed": "[NH]C(=O)c1ccnc(CN)n1 + [H]", "bond_dissociation_enthalpy_ev": 5.071}

**NCc1nccc(C2CC2)n1**

{"bond": "C-N", "radicals_formed": "[NH2] + [CH2]c1nccc(C2CC2)n1", "bond_dissociation_enthalpy_ev": 3.318}
{"bond": "C-C", "radicals_formed": "[CH2]N + [c]1nccc(C2CC2)n1", "bond_dissociation_enthalpy_ev": 4.094}
{"bond": "C-C", "radicals_formed": "NCc1n[c]ccn1 + [CH]1CC1", "bond_dissociation_enthalpy_ev": 4.823}
{"bond": "N-H", "radicals_formed": "[NH]Cc1nccc(C2CC2)n1 + [H]", "bond_dissociation_enthalpy_ev": 4.330}
{"bond": "C-H", "radicals_formed": "N[CH]c1nccc(C2CC2)n1 + [H]", "bond_dissociation_enthalpy_ev": 3.326}
{"bond": "C-H", "radicals_formed": "NCc1n[c]cc(C2CC2)n1 + [H]", "bond_dissociation_enthalpy_ev": 4.618}
{"bond": "C-H", "radicals_formed": "NCc1nc[c]c(C2CC2)n1 + [H]", "bond_dissociation_enthalpy_ev": 4.964}
{"bond": "C-H", "radicals_formed": "NCc1nccc([C]2CC2)n1 + [H]", "bond_dissociation_enthalpy_ev": 4.434}
{"bond": "C-H", "radicals_formed": "NCc1nccc(C2[CH]C2)n1 + [H]", "bond_dissociation_enthalpy_ev": 4.733}